Proton affinities, computed (gas phase, 298.15 K, ±0.5 kcal/mol)

CN(C)C12CCC1CC2

{"ion_formed": "C[NH+](C)C12CCC1CC2", "atom": "N", "proton_affinity_kcal_per_mol": 232.2}

CN(C)C1C(S)Cc2nc(C(F)F)[nH]c2CC1(F)C(=O)O

{"ion_formed": "C[NH+](C)C1C(S)Cc2nc(C(F)F)[nH]c2CC1(F)C(=O)O", "atom": "N", "proton_affinity_kcal_per_mol": 223.9}
{"ion_formed": "CN(C)C1C(S)Cc2[nH+]c(C(F)F)[nH]c2CC1(F)C(=O)O", "atom": "N", "proton_affinity_kcal_per_mol": 222.3}
{"ion_formed": "CN(C)C1C([SH2+])Cc2nc(C(F)F)[nH]c2CC1(F)C(=O)O", "atom": "S", "proton_affinity_kcal_per_mol": 199.7}

CN(C)C1CC(Cl)C1

{"ion_formed": "C[NH+](C)C1CC(Cl)C1", "atom": "N", "proton_affinity_kcal_per_mol": 227.9}

CN(C)C1CC(F)CCC1NN

{"ion_formed": "C[NH+](C)C1CC(F)CCC1NN", "atom": "N", "proton_affinity_kcal_per_mol": 242.1}
{"ion_formed": "CN(C)C1CC(F)CCC1[NH2+]N", "atom": "N", "proton_affinity_kcal_per_mol": 231.2}